## Electron affinities of radicals, calculated (gas phase, 298.15 K, ±2 kJ/mol)

radical               anion                  electron affinity (kJ/mol)
[O]C(=O)CC=CC(=O)OO   O=C([O-])CC=CC(=O)OO   386.3
O=C(O)[CH]C=CC(=O)OO  O=C(O)[CH-]C=CC(=O)OO  280.7
[O]OC(=O)C=CCC(=O)O   O=C(O)CC=CC(=O)O[O-]   242.9